Proton affinities, calculated (gas phase, 298.15 K, ±0.5 kcal/mol)

O=CC(CC1CO1)C(=O)O:

ion formed: atom | proton affinity (kcal/mol)
- O=CC(CC1CO1)C(O)=[OH+]: O | 206.7
- O=CC(CC1C[OH+]1)C(=O)O: O | 205.3

O=CC(CCC(=O)O)c1cccs1:

- O=CC(CCC(O)=[OH+])c1cccs1: O | 209.0

O=CC(CCCl)C(=O)O:

- O=C(O)C(C=[OH+])CCCl: O | 199.4
- O=CC(CCCl)C(O)=[OH+]: O | 198.8

O=CC(CCF)C1CCC1:

- [OH+]=CC(CCF)C1CCC1: O | 199.9

O=CC(CCO)COC(F)(F)F:

- OCCC(C=[OH+])COC(F)(F)F: O | 205.3

O=CC(CCO)Cc1ccc(F)cc1:

- OCCC(C=[OH+])Cc1ccc(F)cc1: O | 209.5